Conformers, computed (gas phase, atoms numbered as in the SMILES, hydrogens last, ±0.4 kJ/mol)

**CC(C)[C@H]1CN(c2ccccc2)CCO1**

conformer: shape | relative energy (kJ/mol)
1: C1-C2-C4-C5 -179°; C5-N6-C7-C8 -173° | 0.00
2: C1-C2-C4-C5 -65°; C5-N6-C7-C8 -56° | 1.90
3: C1-C2-C4-C5 -61°; C5-N6-C7-C8 -55° | 2.46
4: C1-C2-C4-C5 67°; C5-N6-C7-C8 -173° | 2.74
5: C1-C2-C4-C5 -177°; C5-N6-C7-C8 2° | 7.54

**CC(C)N1CCO[C@H](C(=O)O)C1**

1: C1-C2-N4-C5 -71°; O7-C8-C9-O10 -177°; C8-C9-O11-H25 -1°; C2 on N4 equatorial; C9 on C8 equatorial; hydrogen bond O11-H···O7 1.89 Å | 0.00
2: C1-C2-N4-C5 70°; O7-C8-C9-O10 -153°; C8-C9-O11-H25 178°; C2 on N4 equatorial; C9 on C8 equatorial | 10.10
3: C1-C2-N4-C5 180°; O7-C8-C9-O10 -157°; C8-C9-O11-H25 178°; C2 on N4 equatorial; C9 on C8 equatorial | 10.60
4: C1-C2-N4-C5 71°; O7-C8-C9-O10 -10°; C8-C9-O11-H25 179°; C2 on N4 equatorial; C9 on C8 equatorial | 10.86
5: C1-C2-N4-C5 -71°; O7-C8-C9-O10 -8°; C8-C9-O11-H25 179°; C2 on N4 equatorial; C9 on C8 equatorial | 10.90

**CC(C)N1CCO[C@H](C(C)(C)C)C1**

1: C1-C2-N4-C5 -163°; O7-C8-C9-C10 -61°; C2 on N4 equatorial; C9 on C8 equatorial | 0.00
2: C1-C2-N4-C5 -59°; O7-C8-C9-C10 59°; C2 on N4 equatorial; C9 on C8 equatorial | 0.37
3: C1-C2-N4-C5 -75°; O7-C8-C9-C10 -65° | 29.92
4: C1-C2-N4-C5 -68°; O7-C8-C9-C10 -64° | 30.87
5: C1-C2-N4-C5 56°; O7-C8-C9-C10 -65° | 31.12

**CC(C)N1CCO[C@H](C(F)(F)F)C1**

1: C1-C2-N4-C5 71°; O7-C8-C9-F10 -63°; C2 on N4 equatorial; C9 on C8 equatorial | 0.00
2: C1-C2-N4-C5 180°; O7-C8-C9-F10 177°; C2 on N4 equatorial; C9 on C8 equatorial | 0.82
3: C1-C2-N4-C5 -178°; O7-C8-C9-F10 177°; C2 on N4 axial; C9 on C8 equatorial | 15.86
4: C1-C2-N4-C5 72°; O7-C8-C9-F10 -62°; C2 on N4 axial; C9 on C8 equatorial | 21.76
5: C1-C2-N4-C5 -75°; O7-C8-C9-F10 55° | 29.12

**CC(C)N1CCO[C@H](C2CC2)C1**

1: C1-C2-N4-C5 -70°; O7-C8-C9-C10 151°; C2 on N4 equatorial; C9 on C8 equatorial | 0.00
2: C1-C2-N4-C5 -71°; O7-C8-C9-C10 -80°; C2 on N4 equatorial; C9 on C8 equatorial | 8.63
3: C1-C2-N4-C5 61°; O7-C8-C9-C10 152°; C2 on N4 axial; C9 on C8 equatorial | 16.15
4: C1-C2-N4-C5 60°; O7-C8-C9-C10 34°; C2 on N4 axial; C9 on C8 equatorial | 17.48
5: C1-C2-N4-C5 68°; O7-C8-C9-C10 -95°; C2 on N4 axial; C9 on C8 equatorial | 24.10

**CC(C)N1CCO[C@H](CO)C1**

1: C1-C2-N4-C5 -163°; O7-C8-C9-O10 58°; C8-C9-O10-H26 -49°; C2 on N4 equatorial; C9 on C8 equatorial | 0.00
2: C1-C2-N4-C5 -59°; O7-C8-C9-O10 58°; C8-C9-O10-H26 -49°; C2 on N4 equatorial; C9 on C8 equatorial | 0.23
3: C1-C2-N4-C5 -163°; O7-C8-C9-O10 -59°; C8-C9-O10-H26 51°; C2 on N4 equatorial; C9 on C8 equatorial | 0.86
4: C1-C2-N4-C5 -59°; O7-C8-C9-O10 -59°; C8-C9-O10-H26 52°; C2 on N4 equatorial; C9 on C8 equatorial | 1.13
5: C1-C2-N4-C5 177°; O7-C8-C9-O10 -75°; C8-C9-O10-H26 -28°; C2 on N4 equatorial; C9 on C8 axial; hydrogen bond O10-H···N4 1.97 Å | 6.91